## Electron affinities of radicals (calculated, isolated molecules, 298.15 K, ±3 kJ/mol)

{"radical": "[O]C(=O)CC(=O)CCC(=O)OC(F)(F)F", "anion": "O=C([O-])CC(=O)CCC(=O)OC(F)(F)F", "electron_affinity_kj_per_mol": 404}
{"radical": "O=C(O)[CH]C(=O)CCC(=O)OC(F)(F)F", "anion": "O=C(O)[CH-]C(=O)CCC(=O)OC(F)(F)F", "electron_affinity_kj_per_mol": 318}
{"radical": "O=C(O)CC(=O)C[CH]C(=O)OC(F)(F)F", "anion": "O=C(O)CC(=O)C[CH-]C(=O)OC(F)(F)F", "electron_affinity_kj_per_mol": 291}